Calculated effects of one substituent (gas phase, 298.15 K, ±2 kJ/mol)

Deprotonation enthalpy:

substituent: molecule; product; deprotonation enthalpy (kJ/mol)
nitro: CSCC(N)C[N+](=O)[O-]; CSCC(N)[CH-][N+](=O)[O-]; 1456
methylsulfonyl: CSCC(N)CS(C)(=O)=O; CSCC(N)[CH-]S(C)(=O)=O; 1513
methoxycarbonyl: COC(=O)CC(N)CSC; COC(=O)[CH-]C(N)CSC; 1528
cyano: CSCC(N)CC#N; CSCC(N)[CH-]C#N; 1535
carbamoyl: CSCC(N)CC(N)=O; CSCC(N)[CH-]C(N)=O; 1546

Proton affinity:

substituent: molecule; product; proton affinity (kJ/mol)
methylsulfonyl: CS(=O)(=O)c1cnc(C(F)(F)F)cn1; CS(=O)(=O)c1cnc(C(F)(F)F)c[nH+]1; 824
carboxy: O=C(O)c1cnc(C(F)(F)F)cn1; O=C(O)c1cnc(C(F)(F)F)c[nH+]1; 835
vinyl: C=Cc1cnc(C(F)(F)F)cn1; C=Cc1cnc(C(F)(F)F)c[nH+]1; 861
cyclopropyl: FC(F)(F)c1cnc(C2CC2)cn1; FC(F)(F)c1c[nH+]c(C2CC2)cn1; 872
aminomethyl: NCc1cnc(C(F)(F)F)cn1; NCc1cnc(C(F)(F)F)c[nH+]1; 901

substituent: molecule; product; proton affinity (kJ/mol)
cyano: N#CC1CCN(C#N)CC1; N#CC1CC[NH+](C#N)CC1; 789
methyl: CC1CCN(C#N)CC1; CC1CC[NH+](C#N)CC1; 821
isopropyl: CC(C)C1CCN(C#N)CC1; CC(C)C1CC[NH+](C#N)CC1; 826
benzyl: N#CN1CCC(Cc2ccccc2)CC1; N#C[NH+]1CCC(Cc2ccccc2)CC1; 833
carboxy: N#CN1CCC(C(=O)O)CC1; N#C[NH+]1CCC(C(=O)O)CC1; 833